Isomers of C8H12OS, calculated (gas phase, 298.15 K, ±0.2 kcal/mol):

isomer: relative enthalpy (kcal/mol)
C=CC[C@@H]1CC[C@@H](S)C1=O: 0.0
C=CC[C@@H]1CC[C@H](S)C1=O: 0.1